**Calculated proton affinity by substituent (isolated molecules, 298.15 K, from a machine-learned potential, ±0.5 kcal/mol)**

{"substituent": "nitro", "molecule": "N#CC(O)C(=O)OC[N+](=O)[O-]", "product": "N#CC(O)C(=O)[OH+]C[N+](=O)[O-]", "proton_affinity_kcal_per_mol": 157.1}
{"substituent": "fluoro", "molecule": "N#CC(O)C(=O)OCF", "product": "N#CC(O)C(=O)[OH+]CF", "proton_affinity_kcal_per_mol": 161.3}
{"substituent": "hydroxymethyl", "molecule": "N#CC(O)C(=O)OCCO", "product": "N#CC(O)C(=O)[OH+]CCO", "proton_affinity_kcal_per_mol": 175.4}
{"substituent": "methyl", "molecule": "CCOC(=O)C(O)C#N", "product": "CC[OH+]C(=O)C(O)C#N", "proton_affinity_kcal_per_mol": 170.3}
{"substituent": "trifluoromethyl", "molecule": "N#CC(O)C(=O)OCC(F)(F)F", "product": "N#CC(O)C(=O)[OH+]CC(F)(F)F", "proton_affinity_kcal_per_mol": 160.4}
{"substituent": "isopropyl", "molecule": "CC(C)COC(=O)C(O)C#N", "product": "CC(C)C[OH+]C(=O)C(O)C#N", "proton_affinity_kcal_per_mol": 172.5}
{"substituent": "cyano", "molecule": "N#CCOC(=O)C(O)C#N", "product": "N#CC[OH+]C(=O)C(O)C#N", "proton_affinity_kcal_per_mol": 156.7}
{"substituent": "carboxy", "molecule": "N#CC(O)C(=O)OCC(=O)O", "product": "N#CC(O)C(=O)[OH+]CC(=O)O", "proton_affinity_kcal_per_mol": 170.7}
{"substituent": "formyl", "molecule": "N#CC(O)C(=O)OCC=O", "product": "N#CC(O)C(=O)[OH+]CC=O", "proton_affinity_kcal_per_mol": 170.2}
{"substituent": "H", "molecule": "COC(=O)C(O)C#N", "product": "C[OH+]C(=O)C(O)C#N", "proton_affinity_kcal_per_mol": 166.3}
{"substituent": "mercapto", "molecule": "N#CC(O)C(=O)OCS", "product": "N#CC(O)C(=O)[OH+]CS", "proton_affinity_kcal_per_mol": 168.0}
{"substituent": "chloro", "molecule": "N#CC(O)C(=O)OCCl", "product": "N#CC(O)C(=O)[OH+]CCl", "proton_affinity_kcal_per_mol": 162.6}

{"substituent": "carboxy", "molecule": "O=C(O)c1ncccc1C1CC1", "product": "O=C(O)c1[nH+]cccc1C1CC1", "proton_affinity_kcal_per_mol": 223.1}
{"substituent": "methylthio", "molecule": "CSc1ncccc1C1CC1", "product": "CSc1[nH+]cccc1C1CC1", "proton_affinity_kcal_per_mol": 227.4}
{"substituent": "bromo", "molecule": "Brc1ncccc1C1CC1", "product": "Brc1[nH+]cccc1C1CC1", "proton_affinity_kcal_per_mol": 221.2}
{"substituent": "methoxycarbonyl", "molecule": "COC(=O)c1ncccc1C1CC1", "product": "COC(=O)c1[nH+]cccc1C1CC1", "proton_affinity_kcal_per_mol": 229.5}
{"substituent": "nitro", "molecule": "O=[N+]([O-])c1ncccc1C1CC1", "product": "O=[N+]([O-])c1[nH+]cccc1C1CC1", "proton_affinity_kcal_per_mol": 212.9}
{"substituent": "acetyl", "molecule": "CC(=O)c1ncccc1C1CC1", "product": "CC(=O)c1[nH+]cccc1C1CC1", "proton_affinity_kcal_per_mol": 226.3}
{"substituent": "trifluoromethyl", "molecule": "FC(F)(F)c1ncccc1C1CC1", "product": "FC(F)(F)c1[nH+]cccc1C1CC1", "proton_affinity_kcal_per_mol": 219.6}
{"substituent": "methylsulfonyl", "molecule": "CS(=O)(=O)c1ncccc1C1CC1", "product": "CS(=O)(=O)c1[nH+]cccc1C1CC1", "proton_affinity_kcal_per_mol": 221.2}
{"substituent": "acetamido", "molecule": "CC(=O)Nc1ncccc1C1CC1", "product": "CC(=O)Nc1[nH+]cccc1C1CC1", "proton_affinity_kcal_per_mol": 237.0}
{"substituent": "hydroxymethyl", "molecule": "OCc1ncccc1C1CC1", "product": "OCc1[nH+]cccc1C1CC1", "proton_affinity_kcal_per_mol": 231.3}
{"substituent": "carbamoyl", "molecule": "NC(=O)c1ncccc1C1CC1", "product": "NC(=O)c1[nH+]cccc1C1CC1", "proton_affinity_kcal_per_mol": 227.0}
{"substituent": "fluoro", "molecule": "Fc1ncccc1C1CC1", "product": "Fc1[nH+]cccc1C1CC1", "proton_affinity_kcal_per_mol": 217.5}